Heats of reaction, calculated (gas phase, 298.15 K, ±2 kJ/mol):

| reaction | heat of reaction (kJ/mol) | ΔG (kJ/mol) |
| --- | --- | --- |
| CC(=O)C=CNC(C)=O + chlorine, ClCl -> CC(=O)C=CNC(=O)CCl + hydrogen chloride, Cl | -104.4 | -100.1 |
| CC(=O)C=CP(C)C + hydrogen, [H][H] -> CC(=O)CCP(C)C | -113.9 | -81.0 |